## Car of single atoms of N, N26, calculated

Start (Å):
N (-5.33, -0.01, -0.02); N (-3.67, 0.02, 0.01); N (-2.18, 0.05, -0.01); N (-0.70, -0.01, -0.04); N (0.92, -0.06, -0.00); N (2.53, -0.00, -0.05); N (4.00, -0.04, -0.02); N (5.13, 0.40, -0.11); N (5.24, 1.83, -0.06); N (3.81, 2.07, 0.07); N (2.43, 2.34, 0.01); N (1.79, 3.64, 0.04); N (0.60, 4.08, 0.04); N (-0.95, 4.16, 0.04); N (-2.32, 3.80, -0.07); N (-2.95, 2.33, -0.07); N (-4.36, 2.09, -0.02); N (-5.16, 1.56, -0.04); N (-1.69, -1.51, 0.07); N (-4.55, -1.57, -0.10); N (-3.90, -2.82, -0.08); N (-2.45, -2.85, 0.00); N (4.66, -1.55, -0.02); N (1.61, -1.60, -0.14); N (2.38, -2.85, 0.03); N (3.86, -2.89, -0.12)

Relaxed: N8, N6 and 6 N2
Energy released: 1383 kcal/mol, ±2%

Heated to 2200 K, 1.5 ps at each temperature: 13 N2 (nitrogen)

---

## Fish of single atoms of B and N, B7N7

Start (Å):
B 2.75 0.58 -0.01
N 1.52 1.29 -0.06
B 0.24 1.92 -0.02
N -0.96 1.24 -0.12
B -1.89 0.32 -0.02
N -3.02 -0.75 -0.03
B -4.12 -1.38 -0.03
N -4.08 0.01 -0.02
B -4.03 1.42 0.11
N -3.05 0.74 -0.00
B -0.90 -1.25 0.03
N 0.22 -1.88 0.01
B 1.46 -1.28 0.02
N 2.81 -0.61 -0.04

Relaxed: B7N7
Energy released: 30.5 eV, ±2%

---

## Spiral of single atoms of Mg and O, Mg16O13

Start (Å):
Mg -0.48 1.14 0.03
O -1.96 -0.10 -0.01
O -1.56 -1.91 0.00
Mg 0.17 -2.82 -0.07
Mg 1.97 -2.46 -0.09
O 3.44 -1.03 -0.01
Mg 3.76 0.69 0.02
Mg 3.22 2.62 -0.03
Mg 1.81 3.96 0.03
Mg 0.13 4.72 -0.02
O -1.88 4.53 0.00
O -3.51 3.62 -0.02
Mg -4.79 2.21 -0.04
O -5.55 0.31 -0.01
Mg -5.60 -1.54 -0.07
O -4.99 -3.39 -0.03
Mg -3.74 -4.94 0.06
Mg -2.18 -5.90 0.00
O -0.33 -6.46 0.01
O 1.63 -6.66 0.11
Mg 3.55 -5.91 -0.00
Mg 5.16 -4.86 0.06
Mg 6.42 -3.31 0.03
Mg 7.27 -1.57 -0.01
O 7.47 0.32 -0.01
O 7.37 2.20 -0.12
O 6.67 4.14 0.03
Mg 5.53 5.71 -0.00
O 4.14 7.11 -0.06

Relaxed: Mg16O13
Energy released: 1704 kcal/mol, ±2%

Heated to 2200 K, 1.5 ps at each temperature: Mg15O13 and Mg

---

## Stick-man of single atoms of H and O, H10O9

Start (Å):
H 1.02 0.01 0.11
H 0.48 0.83 0.03
H -0.46 0.85 -0.04
H -0.99 0.04 0.06
H -0.46 -0.90 -0.04
H 0.52 -0.87 0.08
O 0.06 -1.96 -0.04
O -0.10 -3.06 0.01
O 0.02 -4.11 0.03
H -2.35 -0.73 0.04
H -1.47 -1.15 0.02
H 1.41 -1.61 0.03
H 2.32 -1.19 0.05
O -1.70 -6.71 0.07
O -1.28 -5.90 -0.05
O -0.64 -5.10 -0.02
O 0.72 -5.14 -0.02
O 1.13 -5.93 0.09
O 1.72 -6.63 -0.07

Relaxed: 3 O3 and 5 H2
Energy released: 85.1 eV, ±2%